**Computed enthalpies of isomers (isolated molecules, 298.15 K)**

C9H9NO (±0.009 eV)

isomer	relative enthalpy (eV)
Nc1ccc(/C=C/C=O)cc1	0.000
Nc1ccc(/C=C\C=O)cc1	0.268

C12H8BrFN4O3S2 (±0.014 eV)

isomer	relative enthalpy (eV)
C#C[C@H](C(=O)CC=O)N(c1nc(F)nc2c(S)snc12)[C@H](O)Br	0.005
C#C[C@H](C(=O)CC=O)N(c1nc(F)nc2c(S)snc12)[C@@H](O)Br	0.000

C11H15OP (±0.01 eV)

isomer	relative enthalpy (eV)
CP(C)c1cccc(/C=C/CO)c1	0.000
CP(C)c1cccc(/C=C\CO)c1	0.067

C12H20BrN3OS (±0.012 eV)

isomer	relative enthalpy (eV)
N#C[C@H](S[C@H]1CCC[C@@H](O)C1)C1(Br)CNCNC1	0.000
N#C[C@H](S[C@@H]1CCC[C@H](O)C1)C1(Br)CNCNC1	0.024
N#C[C@H](S[C@H]1CCC[C@H](O)C1)C1(Br)CNCNC1	0.034

C3H10Si2 (±0.007 eV)

isomer	relative enthalpy (eV)
[SiH3]/C=C\C[SiH3]	0.053
[SiH3]/C=C/C[SiH3]	0.000

C8H9NO2S2 (±0.01 eV)

isomer	relative enthalpy (eV)
C[S@](=O)C[C@](O)(C#N)c1cccs1	0.020
C[S@](=O)C[C@@](O)(C#N)c1cccs1	0.000

C13H14O3 (±0.011 eV)

isomer	relative enthalpy (eV)
CC(=O)O/C=C/[C@H](C=O)c1ccc(C)cc1	0.024
CC(=O)O/C=C\[C@H](C=O)c1ccc(C)cc1	0.000

C10H21NO (±0.01 eV)

isomer	relative enthalpy (eV)
CO[C@H]1CCC[C@H](C(C)(C)C)N1	0.021
CO[C@H]1CCC[C@@H](C(C)(C)C)N1	0.000